Conformers (calculated, isolated molecules, atoms numbered as in the SMILES, hydrogens last, from a machine-learned potential, ±0.1 kcal/mol)

CC(C)N[C@H](F)[C@@H](C)/C=C/[C@H]1CCN(C=O)[C@H]1Br:

| conformer | shape | energy above the lowest (kcal/mol) |
| --- | --- | --- |
| 1 | C1-C2-N4-C5 -72°; C2-N4-C5-F6 -63°; N4-C5-C7-C8 -72°; C5-C7-C9-C10 105°; C9-C10-C11-C12 127° | 0.00 |
| 2 | C1-C2-N4-C5 -59°; C2-N4-C5-F6 71°; N4-C5-C7-C8 -176°; C5-C7-C9-C10 133°; C9-C10-C11-C12 14° | 0.76 |
| 3 | C1-C2-N4-C5 -134°; C2-N4-C5-F6 62°; N4-C5-C7-C8 173°; C5-C7-C9-C10 3°; C9-C10-C11-C12 123° | 2.40 |
| 4 | C1-C2-N4-C5 -74°; C2-N4-C5-F6 -64°; N4-C5-C7-C8 171°; C5-C7-C9-C10 -122°; C9-C10-C11-C12 -149° | 2.91 |
| 5 | C1-C2-N4-C5 -65°; C2-N4-C5-F6 84°; N4-C5-C7-C8 176°; C5-C7-C9-C10 127°; C9-C10-C11-C12 13° | 3.73 |

CC(C)N[C@]1(F)[N@](C(F)(F)F)[C@]1(Cl)C/C=N\O:

| conformer | shape | energy above the lowest (kcal/mol) |
| --- | --- | --- |
| 1 | C1-C2-N4-C5 179°; C2-N4-C5-F6 -47°; C5-N7-C8-F9 66°; N7-C12-C14-C15 73°; C12-C14-C15-N16 177° | 0.00 |
| 2 | C1-C2-N4-C5 88°; C2-N4-C5-F6 -60°; C5-N7-C8-F9 69°; N7-C12-C14-C15 -160°; C12-C14-C15-N16 157° | 1.07 |
| 3 | C1-C2-N4-C5 82°; C2-N4-C5-F6 -63°; C5-N7-C8-F9 63°; N7-C12-C14-C15 73°; C12-C14-C15-N16 179° | 1.13 |
| 4 | C1-C2-N4-C5 153°; C2-N4-C5-F6 62°; C5-N7-C8-F9 86°; N7-C12-C14-C15 78°; C12-C14-C15-N16 180° | 1.71 |

CC(C)N[C@]1(F)[N@](C(F)(F)F)[C@@]1(Cl)C/C=N\O:

| conformer | shape | energy above the lowest (kcal/mol) |
| --- | --- | --- |
| 1 | C1-C2-N4-C5 -54°; C2-N4-C5-F6 -51°; C5-N7-C8-F9 -31°; N7-C12-C14-C15 -75°; C12-C14-C15-N16 -168° | 0.00 |
| 2 | C1-C2-N4-C5 -155°; C2-N4-C5-F6 -67°; C5-N7-C8-F9 -41°; N7-C12-C14-C15 -75°; C12-C14-C15-N16 -172° | 0.51 |
| 3 | C1-C2-N4-C5 153°; C2-N4-C5-F6 60°; C5-N7-C8-F9 -29°; N7-C12-C14-C15 -74°; C12-C14-C15-N16 -171° | 0.65 |
| 4 | C1-C2-N4-C5 -176°; C2-N4-C5-F6 -51°; C5-N7-C8-F9 90°; N7-C12-C14-C15 168°; C12-C14-C15-N16 -96° | 0.72 |
| 5 | C1-C2-N4-C5 176°; C2-N4-C5-F6 -52°; C5-N7-C8-F9 -151°; N7-C12-C14-C15 150°; C12-C14-C15-N16 113° | 0.90 |

CC(C)N[C@]1(F)[N@@](C(F)(F)F)[C@]1(Cl)C/C=N/O:

| conformer | shape | energy above the lowest (kcal/mol) |
| --- | --- | --- |
| 1 | C1-C2-N4-C5 -176°; C2-N4-C5-F6 48°; C5-N7-C8-F9 24°; N7-C12-C14-C15 -148°; C12-C14-C15-N16 25° | 0.00 |
| 2 | C1-C2-N4-C5 178°; C2-N4-C5-F6 -47°; C5-N7-C8-F9 35°; N7-C12-C14-C15 75°; C12-C14-C15-N16 -118° | 0.26 |
| 3 | C1-C2-N4-C5 82°; C2-N4-C5-F6 -62°; C5-N7-C8-F9 35°; N7-C12-C14-C15 75°; C12-C14-C15-N16 125° | 1.35 |
| 4 | C1-C2-N4-C5 91°; C2-N4-C5-F6 -47°; C5-N7-C8-F9 155°; N7-C12-C14-C15 -150°; C12-C14-C15-N16 10° | 1.42 |
| 5 | C1-C2-N4-C5 -151°; C2-N4-C5-F6 67°; C5-N7-C8-F9 154°; N7-C12-C14-C15 -153°; C12-C14-C15-N16 -123° | 1.59 |

CC(C)N[C@H]1CS1:

| conformer | shape | energy above the lowest (kcal/mol) |
| --- | --- | --- |
| 1 | C1-C2-N4-C5 -66°; C2-N4-C5-C6 -147° | 0.00 |
| 2 | C1-C2-N4-C5 -170°; C2-N4-C5-C6 -174° | 3.85 |
| 3 | C1-C2-N4-C5 -68°; C2-N4-C5-C6 102° | 3.87 |
| 4 | C1-C2-N4-C5 -61°; C2-N4-C5-C6 89° | 4.68 |
| 5 | C1-C2-N4-C5 64°; C2-N4-C5-C6 99° | 5.68 |

CC(C)N[C@H]1CSC[C@H](O)C[C@H]1C#N:

| conformer | shape | energy above the lowest (kcal/mol) |
| --- | --- | --- |
| 1 | C1-C2-N4-C5 164°; C2-N4-C5-C6 132°; C8-C9-O10-H29 -44° | 0.00 |
| 2 | C1-C2-N4-C5 58°; C2-N4-C5-C6 59°; C8-C9-O10-H29 -5° | 0.30 |
| 3 | C1-C2-N4-C5 173°; C2-N4-C5-C6 109°; C8-C9-O10-H29 58° | 0.77 |
| 4 | C1-C2-N4-C5 168°; C2-N4-C5-C6 133°; C8-C9-O10-H29 2° | 1.25 |
| 5 | C1-C2-N4-C5 76°; C2-N4-C5-C6 100°; C8-C9-O10-H29 176° | 1.78 |